Conformers, calculated (isolated molecules, atoms numbered as in the SMILES, hydrogens last, ±0.004 eV)

COc1ccc(-c2ccc([S@@](C)=O)[nH]2)cc1

| conformer | shape | ΔE (eV) |
| --- | --- | --- |
| 1 | C1-O2-C3-C4 180°; C5-C6-C7-C8 -26°; C9-C10-S11-C12 79° | 0.000 |
| 2 | C1-O2-C3-C4 0°; C5-C6-C7-C8 25°; C9-C10-S11-C12 84° | 0.002 |
| 3 | C1-O2-C3-C4 -179°; C5-C6-C7-C8 152°; C9-C10-S11-C12 83° | 0.005 |
| 4 | C1-O2-C3-C4 1°; C5-C6-C7-C8 -24°; C9-C10-S11-C12 80° | 0.005 |

C=CCCO[SiH2]C

| conformer | shape | ΔE (eV) |
| --- | --- | --- |
| 1 | C1-C2-C3-C4 119°; C2-C3-C4-O5 63°; C3-C4-O5-Si6 -179°; C4-O5-Si6-C7 -176° | 0.000 |
| 2 | C1-C2-C3-C4 116°; C2-C3-C4-O5 177°; C3-C4-O5-Si6 179°; C4-O5-Si6-C7 -179° | 0.005 |
| 3 | C1-C2-C3-C4 120°; C2-C3-C4-O5 64°; C3-C4-O5-Si6 -161°; C4-O5-Si6-C7 -64° | 0.020 |
| 4 | C1-C2-C3-C4 115°; C2-C3-C4-O5 176°; C3-C4-O5-Si6 100°; C4-O5-Si6-C7 -178° | 0.021 |
| 5 | C1-C2-C3-C4 115°; C2-C3-C4-O5 178°; C3-C4-O5-Si6 -100°; C4-O5-Si6-C7 178° | 0.023 |

C#CCCC[C@@H](Cl)Br

| conformer | shape | ΔE (eV) |
| --- | --- | --- |
| 1 | C2-C3-C4-C5 52°; C3-C4-C5-C6 53°; C4-C5-C6-Cl7 58° | 0.000 |
| 2 | C2-C3-C4-C5 -64°; C3-C4-C5-C6 175°; C4-C5-C6-Cl7 62° | 0.013 |
| 3 | C2-C3-C4-C5 62°; C3-C4-C5-C6 177°; C4-C5-C6-Cl7 65° | 0.028 |
| 4 | C2-C3-C4-C5 -179°; C3-C4-C5-C6 177°; C4-C5-C6-Cl7 64° | 0.038 |
| 5 | C2-C3-C4-C5 -180°; C3-C4-C5-C6 180°; C4-C5-C6-Cl7 -60° | 0.047 |

C=C(NO)/C(=N/O)Nc1nocc1N(CC)COC(N)=O

| conformer | shape | ΔE (eV) |
| --- | --- | --- |
| 1 | C1-C2-N3-O4 24°; C2-N3-O4-H25 -124°; C1-C2-C5-N6 -151°; C5-N6-O7-H26 178°; C2-C5-N8-C9 45° | 0.000 |
| 2 | C1-C2-N3-O4 19°; C2-N3-O4-H25 53°; C1-C2-C5-N6 153°; C5-N6-O7-H26 174°; C2-C5-N8-C9 -44°; hydrogen bond N20-H···O4 2.19 Å | 0.037 |
| 3 | C1-C2-N3-O4 133°; C2-N3-O4-H25 114°; C1-C2-C5-N6 -44°; C5-N6-O7-H26 168°; C2-C5-N8-C9 -7°; hydrogen bond O4-H···N10 2.16 Å | 0.096 |
| 4 | C1-C2-N3-O4 -10°; C2-N3-O4-H25 -94°; C1-C2-C5-N6 -68°; C5-N6-O7-H26 178°; C2-C5-N8-C9 -15° | 0.105 |
| 5 | C1-C2-N3-O4 128°; C2-N3-O4-H25 104°; C1-C2-C5-N6 152°; C5-N6-O7-H26 177°; C2-C5-N8-C9 -55° | 0.253 |

C=C(NO)/C(=N\O)Nc1nocc1N(CC)COC(N)=O

| conformer | shape | ΔE (eV) |
| --- | --- | --- |
| 1 | C1-C2-N3-O4 16°; C2-N3-O4-H25 -121°; C1-C2-C5-N6 -129°; C5-N6-O7-H26 -155°; C2-C5-N8-C9 -164°; hydrogen bond N3-H···O7 2.06 Å; hydrogen bond O7-H···O21 1.90 Å | 0.000 |
| 2 | C1-C2-N3-O4 -18°; C2-N3-O4-H25 120°; C1-C2-C5-N6 140°; C5-N6-O7-H26 -178°; C2-C5-N8-C9 174°; hydrogen bond N3-H···O7 2.01 Å | 0.055 |
| 3 | C1-C2-N3-O4 -13°; C2-N3-O4-H25 97°; C1-C2-C5-N6 24°; C5-N6-O7-H26 177°; C2-C5-N8-C9 -178° | 0.168 |
| 4 | C1-C2-N3-O4 170°; C2-N3-O4-H25 65°; C1-C2-C5-N6 127°; C5-N6-O7-H26 -176°; C2-C5-N8-C9 -23°; hydrogen bond O4-H···O7 1.88 Å | 0.184 |

O=P(O)(O)C[C@@H]1CO1

| conformer | shape | ΔE (eV) |
| --- | --- | --- |
| 1 | O1-P2-O3-H9 74°; O1-P2-O4-H10 1°; O1-P2-C5-C6 -67°; P2-C5-C6-C7 38°; hydrogen bond O3-H···O8 1.93 Å | 0.000 |
| 2 | O1-P2-O3-H9 -13°; O1-P2-O4-H10 -160°; O1-P2-C5-C6 173°; P2-C5-C6-C7 38°; hydrogen bond O4-H···O8 1.81 Å | 0.056 |
| 3 | O1-P2-O3-H9 163°; O1-P2-O4-H10 19°; O1-P2-C5-C6 173°; P2-C5-C6-C7 125°; hydrogen bond O3-H···O8 1.92 Å | 0.058 |
| 4 | O1-P2-O3-H9 2°; O1-P2-O4-H10 -83°; O1-P2-C5-C6 61°; P2-C5-C6-C7 128°; hydrogen bond O4-H···O8 1.95 Å | 0.061 |
| 5 | O1-P2-O3-H9 -8°; O1-P2-O4-H10 20°; O1-P2-C5-C6 -175°; P2-C5-C6-C7 -92° | 0.142 |